A distorted molecule, computed positions (Å) and forces (kJ/mol/Å, ±0.9). Atoms in the order of the SMILES, hydrogens last

C=C[C@@H](F)O/C=C\S:

Energy above the relaxed shape: 446.9 kJ/mol

atom x y z Fx Fy Fz
C1 2.626 -0.045 1.086 865.5 -184.5 -325.7
C2 1.411 0.243 1.046 -47.2 884.8 557.4
C3 0.337 -0.478 0.718 -543.3 -279.5 -271.3
F4 -0.438 -1.000 1.799 96.1 49.4 -73.1
O5 -0.504 0.283 -0.110 -162.6 -155.4 -39.2
C6 -1.558 -0.668 -0.780 212.0 989.1 -345.8
C7 -2.224 0.062 -1.801 288.1 -411.7 503.8
S8 -2.124 1.702 -2.108 -616.4 -38.4 -429.2
H9 3.014 -0.979 0.422 -80.9 171.2 194.5
H10 3.506 0.759 1.226 -222.7 -200.6 22.3
H11 1.287 1.407 1.675 -51.8 -330.3 -200.4
H12 0.653 -1.284 0.073 7.5 -110.9 40.0
H13 -1.511 -1.411 -0.157 -92.6 -483.9 216.6
H14 -2.919 -0.644 -2.077 -223.6 -30.3 -189.6
H15 -1.144 2.049 -1.573 572.0 130.9 339.9